Heats of reaction, computed (gas phase, 298.15 K, ±3 kJ/mol)

{"reaction": "O=C1CC(c2cccs2)N1 + ClCl (chlorine) = O=C1CC(c2cc(Cl)cs2)N1 + Cl (hydrogen chloride)", "type": "chlorination of the aromatic ring", "heat_of_reaction_kj_per_mol": -115}
{"reaction": "O=C1CC(c2cccs2)N1 + ClCl (chlorine) = O=C1CC(Cl)(c2cccs2)N1 + Cl (hydrogen chloride)", "type": "chlorination of a saturated carbon", "heat_of_reaction_kj_per_mol": -126}
{"reaction": "O=C1CC(c2cccs2)N1 + O[N+](=O)[O-] (nitric acid) = O=C1CC(c2sccc2[N+](=O)[O-])N1 + O (water)", "type": "nitration of the aromatic ring with nitric acid", "heat_of_reaction_kj_per_mol": -122}
{"reaction": "O=C1CC(c2cccs2)N1 + O[N+](=O)[O-] (nitric acid) = O=C1CC(c2cc([N+](=O)[O-])cs2)N1 + O (water)", "type": "nitration of the aromatic ring with nitric acid", "heat_of_reaction_kj_per_mol": -120}